Bond dissociation enthalpies (calculated, isolated molecules, 298.15 K, some bonds left out, ±2 kJ/mol):

CC(=O)NC(O)C(=O)OCS

bond: radicals formed | bond dissociation enthalpy (kJ/mol)
- O-H: CC(=O)NC([O])C(=O)OCS + hydrogen atom, [H] | 464
- N-H: CC(=O)[N]C(O)C(=O)OCS + hydrogen atom, [H] | 459
- C-O: CC(=O)NC(O)[C]=O + [O]CS | 419
- C-H: [CH2]C(=O)NC(O)C(=O)OCS + hydrogen atom, [H] | 412
- C-N: acetyl radical, C[C]=O + [NH]C(O)C(=O)OCS | 405
- C-H: CC(=O)NC(O)C(=O)O[CH]S + hydrogen atom, [H] | 403
- C-C: methyl radical, [CH3] + O=[C]NC(O)C(=O)OCS | 376
- S-H: CC(=O)NC(O)C(=O)OC[S] + hydrogen atom, [H] | 368
- C-C: CC(=O)N[CH]O + O=[C]OCS | 355
- C-O: CC(=O)NC(O)C([O])=O + [CH2]S | 352
- C-N: CC([NH])=O + O=C([CH]O)OCS | 346
- C-O: CC(=O)N[CH]C(=O)OCS + hydroxyl radical, [OH] | 338
- C-H: CC(=O)N[C](O)C(=O)OCS + hydrogen atom, [H] | 328
- C-S: [CH2]OC(=O)C(O)NC(C)=O + sulfanyl radical, [SH] | 310

CC(=O)NC(O)C(=O)OC[N+](=O)[O-]

- O-H: CC(=O)NC([O])C(=O)OC[N+](=O)[O-] + hydrogen atom, [H] | 462
- C-H: CC(=O)NC(O)C(=O)O[CH][N+](=O)[O-] + hydrogen atom, [H] | 421
- C-O: CC(=O)NC(O)[C]=O + [O]C[N+](=O)[O-] | 418
- C-H: [CH2]C(=O)NC(O)C(=O)OC[N+](=O)[O-] + hydrogen atom, [H] | 412
- C-N: acetyl radical, C[C]=O + [NH]C(O)C(=O)OC[N+](=O)[O-] | 410
- C-C: methyl radical, [CH3] + O=[C]NC(O)C(=O)OC[N+](=O)[O-] | 381
- C-O: CC(=O)NC(O)C([O])=O + [CH2][N+](=O)[O-] | 370
- C-C: CC(=O)N[CH]O + O=[C]OC[N+](=O)[O-] | 367
- C-N: CC([NH])=O + O=C([CH]O)OC[N+](=O)[O-] | 347
- C-O: CC(=O)N[CH]C(=O)OC[N+](=O)[O-] + hydroxyl radical, [OH] | 338
- C-H: CC(=O)N[C](O)C(=O)OC[N+](=O)[O-] + hydrogen atom, [H] | 327
- C-N: [CH2]OC(=O)C(O)NC(C)=O + O=[N+][O-] | 244